**Tautomers, computed (isolated molecules, 298.15 K, machine-learned potential, ±0.7 kcal/mol)**

tautomer A: tautomer B, ΔH (A to B) (kcal/mol), ΔG (A to B) (kcal/mol)
C=CC(S)CC(C=C)C(=O)O: C=CC(CC(S)C=C)=C(O)O, 16.7, 18.2
Nc1ncnc(O)c1C(=NO)S(N)(=O)=O: Nc1[nH]cnc(=O)c1C(N=O)S(N)(=O)=O, 25.2, 24.6
Nc1ncnc(O)c1C(=NO)S(N)(=O)=O: N=c1nc[nH]c(O)c1C(N=O)S(N)(=O)=O, 33.8, 33.4
Nc1ncnc(O)c1C(=NO)S(N)(=O)=O: Nc1nc[nH]c(=O)c1C(=NO)S(N)(=O)=O, -3.4, -3.1
Nc1ncnc(O)c1C(=NO)S(N)(=O)=O: N=c1nc[nH]c(O)c1C(=NO)S(N)(=O)=O, 17.6, 18.6